Calculated bond strengths (gas phase, 298.15 K, machine-learned potential, ±0.5 kcal/mol):

CC(=O)OCCCCBr

{"bond": "C-O", "radicals_formed": "C[C]=O + [O]CCCCBr", "bond_dissociation_enthalpy_kcal_per_mol": 100.2}
{"bond": "C-H", "radicals_formed": "CC(=O)OC[CH]CCBr + [H]", "bond_dissociation_enthalpy_kcal_per_mol": 99.6}
{"bond": "C-H", "radicals_formed": "CC(=O)OCCC[CH]Br + [H]", "bond_dissociation_enthalpy_kcal_per_mol": 98.8}
{"bond": "C-H", "radicals_formed": "[CH2]C(=O)OCCCCBr + [H]", "bond_dissociation_enthalpy_kcal_per_mol": 98.6}
{"bond": "C-H", "radicals_formed": "CC(=O)O[CH]CCCBr + [H]", "bond_dissociation_enthalpy_kcal_per_mol": 98.0}
{"bond": "C-H", "radicals_formed": "CC(=O)OCC[CH]CBr + [H]", "bond_dissociation_enthalpy_kcal_per_mol": 96.0}
{"bond": "C-C", "radicals_formed": "[CH3] + O=[C]OCCCCBr", "bond_dissociation_enthalpy_kcal_per_mol": 94.2}
{"bond": "C-C", "radicals_formed": "[CH2]CCOC(C)=O + [CH2]Br", "bond_dissociation_enthalpy_kcal_per_mol": 90.3}
{"bond": "C-C", "radicals_formed": "[CH2]OC(C)=O + [CH2]CCBr", "bond_dissociation_enthalpy_kcal_per_mol": 90.0}
{"bond": "C-O", "radicals_formed": "CC([O])=O + [CH2]CCCBr", "bond_dissociation_enthalpy_kcal_per_mol": 89.3}
{"bond": "C-C", "radicals_formed": "[CH2]COC(C)=O + [CH2]CBr", "bond_dissociation_enthalpy_kcal_per_mol": 88.7}
{"bond": "C-Br", "radicals_formed": "[CH2]CCCOC(C)=O + [Br]", "bond_dissociation_enthalpy_kcal_per_mol": 71.6}

CC(=O)OCCCCC(C)C

{"bond": "C-H", "radicals_formed": "[CH2]C(C)CCCCOC(C)=O + [H]", "bond_dissociation_enthalpy_kcal_per_mol": 101.9}
{"bond": "C-O", "radicals_formed": "C[C]=O + CC(C)CCCC[O]", "bond_dissociation_enthalpy_kcal_per_mol": 100.0}
{"bond": "C-H", "radicals_formed": "CC(=O)OC[CH]CCC(C)C + [H]", "bond_dissociation_enthalpy_kcal_per_mol": 99.9}
{"bond": "C-H", "radicals_formed": "CC(=O)OCCC[CH]C(C)C + [H]", "bond_dissociation_enthalpy_kcal_per_mol": 99.1}
{"bond": "C-H", "radicals_formed": "CC(=O)OCC[CH]CC(C)C + [H]", "bond_dissociation_enthalpy_kcal_per_mol": 98.9}
{"bond": "C-H", "radicals_formed": "[CH2]C(=O)OCCCCC(C)C + [H]", "bond_dissociation_enthalpy_kcal_per_mol": 98.7}
{"bond": "C-H", "radicals_formed": "CC(=O)O[CH]CCCC(C)C + [H]", "bond_dissociation_enthalpy_kcal_per_mol": 98.0}
{"bond": "C-H", "radicals_formed": "C[C](C)CCCCOC(C)=O + [H]", "bond_dissociation_enthalpy_kcal_per_mol": 96.8}
{"bond": "C-C", "radicals_formed": "[CH3] + CC(C)CCCCO[C]=O", "bond_dissociation_enthalpy_kcal_per_mol": 93.9}
{"bond": "C-C", "radicals_formed": "[CH2]COC(C)=O + [CH2]CC(C)C", "bond_dissociation_enthalpy_kcal_per_mol": 90.1}
{"bond": "C-C", "radicals_formed": "[CH2]OC(C)=O + [CH2]CCC(C)C", "bond_dissociation_enthalpy_kcal_per_mol": 89.5}
{"bond": "C-O", "radicals_formed": "CC([O])=O + [CH2]CCCC(C)C", "bond_dissociation_enthalpy_kcal_per_mol": 89.3}
{"bond": "C-C", "radicals_formed": "[CH2]CCOC(C)=O + [CH2]C(C)C", "bond_dissociation_enthalpy_kcal_per_mol": 89.1}
{"bond": "C-C", "radicals_formed": "C[CH]CCCCOC(C)=O + [CH3]", "bond_dissociation_enthalpy_kcal_per_mol": 88.0}
{"bond": "C-C", "radicals_formed": "[CH2]CCCOC(C)=O + C[CH]C", "bond_dissociation_enthalpy_kcal_per_mol": 87.3}